A distorted molecule: calculated positions (Å) and forces (eV/Å, ±0.009); atoms in the order of the SMILES, hydrogens last

**CSC=S**

Energy above the relaxed shape: 0.137 eV

Positions:
C1 0.766 0.164 0.957
S2 -0.729 0.860 0.223
C3 -0.902 -0.138 -1.150
S4 -2.084 0.064 -2.226
H5 1.566 0.228 0.317
H6 0.561 -0.927 1.233
H7 0.992 0.698 1.900
H8 -0.134 -0.908 -1.253

Forces:
C1 -1.991 -1.601 2.460
S2 0.191 0.267 0.398
C3 0.298 -0.120 -0.027
S4 -0.327 -0.072 -0.365
H5 1.804 0.188 -1.475
H6 0.377 1.475 -0.386
H7 -0.242 -0.181 -0.616
H8 -0.113 0.043 0.012